Calculated positions (Å), relaxed molecules. Atoms in no particular order

{"atoms": ["H", "Cl", "H", "H", "O", "C", "C", "C", "C", "H", "O", "H", "H", "H", "O", "H", "H", "C", "C", "H", "H", "C"],
 "positions": [[-0.34, 0.85, -0.49], [1.73, -0.18, -0.88], [2.77, 2.67, 2.46], [-0.54, 0.35, 1.95], [-2.59, 0.25, -1.62], [0.14, -0.01, -0.03], [1.11, 1.63, 1.6], [2.39, 1.65, 2.38], [-2.02, -0.6, -2.24], [-1.59, -1.16, 0.35], [0.63, 2.63, 1.11], [-2.86, -0.16, -3.84], [2.23, 1.23, 3.37], [-1.46, -2.57, -1.76], [-2.21, -0.81, -3.55], [3.12, 1.02, 1.88], [1.0, -0.52, 1.87], [-0.67, -1.28, -0.22], [0.42, 0.29, 1.43], [-0.14, -1.58, -2.3], [-0.12, -2.12, 0.2], [-1.02, -1.58, -1.67]]}

Bonds of each atom but hydrogen, with their lengths:
Cl2: C6 1.81
O5: C9 1.20
C6: H1 1.09, Cl2 1.81, C18 1.52, C19 1.52
C7: C8 1.50, O11 1.21, C19 1.52
C8: H3 1.09, C7 1.50, H13 1.09, H16 1.09
C9: O5 1.20, O15 1.34, C22 1.51
O11: C7 1.21
O15: C9 1.34, H12 0.96
C18: C6 1.52, H10 1.09, H21 1.09, C22 1.52
C19: H4 1.09, C6 1.52, C7 1.52, H17 1.09
C22: C9 1.51, H14 1.09, C18 1.52, H20 1.08

Double bonds: O5=C9, C7=O11

C6 [C@@H]: H1, Cl2, C18 clockwise seen from C19

SMILES: CC(=O)C[C@@H](Cl)CCC(=O)O

Atoms in the order of the SMILES: C8, C7, O11, C19, C6, Cl2, C18, C22, C9, O5, O15

{"atoms": ["O", "H", "C", "N", "Si", "C", "C", "H", "H", "H", "H", "C", "H", "H", "H", "H", "C"],
 "positions": [[0.24, -1.73, 0.19], [-2.03, 0.75, 1.39], [1.63, -1.76, 0.54], [0.29, 0.95, -3.03], [-1.06, 1.19, 0.37], [-1.56, 0.4, -1.28], [0.67, 0.64, 0.82], [-1.12, 2.65, 0.22], [-2.53, 0.78, -1.6], [0.37, -1.06, 2.19], [2.29, -1.4, -0.23], [-0.56, 0.69, -2.29], [1.32, 0.84, -0.04], [1.04, 1.24, 1.65], [-1.63, -0.68, -1.14], [1.94, -2.66, 1.06], [0.72, -0.82, 1.19]]}

Bonds of each atom but hydrogen, with their lengths:
O1: C3 1.43, C17 1.43
C3: O1 1.43, H11 1.08, H16 1.08, C17 1.46
N4: C12 1.16
Si5: H2 1.47, C6 1.90, C7 1.87, H8 1.47
C6: Si5 1.90, H9 1.09, C12 1.45, H15 1.09
C7: Si5 1.87, H13 1.10, H14 1.09, C17 1.51
C12: N4 1.16, C6 1.45
C17: O1 1.43, C3 1.46, C7 1.51, H10 1.09

Triple bond: N4#C12

SMILES: N#CC[SiH2]C[C@@H]1CO1

Atoms in the order of the SMILES: N4, C12, C6, Si5, C7, C17, C3, O1

{"atoms": ["H", "H", "C", "H", "C", "H", "C", "N", "H", "C", "C", "S", "H", "H", "C", "O", "O"],
 "positions": [[2.5, 1.71, 3.08], [-1.91, -0.7, -3.96], [-0.02, 0.2, 0.0], [1.81, 0.56, 4.03], [-1.45, 0.08, -3.35], [0.82, -1.45, 2.76], [-1.05, -0.5, -2.03], [1.64, 1.22, 3.3], [-2.15, 0.89, -3.2], [0.02, -0.93, 0.76], [0.66, -0.68, 2.01], [0.66, 1.57, 0.8], [-0.58, 0.48, -3.86], [-0.35, -1.89, 0.44], [1.07, 0.6, 2.18], [-1.19, -1.64, -1.69], [-0.49, 0.47, -1.26]]}

Bonds of each atom but hydrogen, with their lengths:
C3: C10 1.36, S12 1.73, O17 1.37
C5: H2 1.09, C7 1.50, H9 1.08, H13 1.08
C7: C5 1.50, O16 1.20, O17 1.36
N8: H1 1.01, H4 1.00, C15 1.40
C10: C3 1.36, C11 1.43, H14 1.08
C11: H6 1.09, C10 1.43, C15 1.35
S12: C3 1.73, C15 1.74
C15: N8 1.40, C11 1.35, S12 1.74
O16: C7 1.20
O17: C3 1.37, C7 1.36

Double bond: C7=O16
Aromatic bonds: C3:C10, C3:S12, C10:C11, C11:C15, S12:C15

SMILES: CC(=O)Oc1ccc(N)s1

Atoms in the order of the SMILES: C5, C7, O16, O17, C3, C10, C11, C15, N8, S12